Calculated tautomeric equilibria (isolated molecules, 298.15 K, ±0.4 kcal/mol)

tautomer A: tautomer B; ΔH (A to B) (kcal/mol); ΔG (A to B) (kcal/mol)
- O=NCn1nn[nH]c1=S: ON=Cn1nnnc1S; -9.5; -9.7
- O=NCn1[nH]nnc1=S: ON=Cn1nnnc1S; -34.3; -34.5
- ON=Cn1nn[nH]c1=S: ON=Cn1nnnc1S; 2.2; 2.2
- O=NCn1nnnc1S: ON=Cn1nnnc1S; -15.7; -15.2
- ONC(C=C1C=C(Cl)C=CN1)c1ccsc1: ONC(Cc1cc(Cl)ccn1)c1ccsc1; -21.5; -20.4
- O=c1cc(Cl)[nH]c(OCCNO)c1: ONCCOc1cc(O)cc(Cl)n1; -10.5; -10.2
- O=C1C=C(OCCNO)N=C(Cl)C1: ONCCOc1cc(O)cc(Cl)n1; -18.1; -17.2